Geometry, computed (isolated molecules, Å, at the energy minimum)

CCC/N=C(/CC(C)(C)C)OC, C10H21NO

33
CCC/N=C(/CC(C)(C)C)OC C10H21NO
C 0.040 -3.557 0.990
C 1.078 -2.746 1.752
C 1.695 -1.653 0.899
N 0.680 -0.674 0.528
C 1.014 0.252 -0.265
C 0.083 1.343 -0.719
C -1.375 1.320 -0.238
C -2.058 2.530 -0.879
C -1.465 1.457 1.281
C -2.091 0.053 -0.701
O 2.302 0.301 -0.732
C 2.669 1.253 -1.719
H -0.390 -4.340 1.614
H -0.768 -2.914 0.644
H 0.488 -4.032 0.116
H 0.619 -2.288 2.631
H 1.874 -3.403 2.110
H 2.502 -1.155 1.442
H 2.148 -2.089 0.002
H 0.527 2.299 -0.420
H 0.077 1.351 -1.813
H -2.040 2.461 -1.968
H -3.100 2.587 -0.562
H -1.566 3.460 -0.588
H -1.002 0.607 1.775
H -0.968 2.370 1.615
H -2.511 1.516 1.585
H -3.150 0.113 -0.447
H -2.013 -0.061 -1.784
H -1.665 -0.827 -0.228
H 3.725 1.087 -1.905
H 2.525 2.275 -1.372
H 2.117 1.103 -2.646

Rotational constants (GHz): 1.020, 0.624, 0.442

CCC/N=C(\CC(C)(C)C)OC, C10H21NO

33
CCC/N=C(\CC(C)(C)C)OC C10H21NO
C 1.583 2.787 1.897
C 2.077 1.386 2.226
C 1.516 0.338 1.275
N 0.083 0.230 1.455
C -0.720 0.256 0.476
C -0.459 0.351 -1.002
C -0.364 -1.005 -1.734
C 0.790 -1.837 -1.182
C -1.665 -1.792 -1.596
C -0.111 -0.710 -3.211
O -2.055 0.187 0.704
C -2.441 0.065 2.069
H 1.983 3.522 2.594
H 1.886 3.080 0.891
H 0.496 2.832 1.946
H 1.790 1.119 3.244
H 3.167 1.354 2.176
H 1.810 0.588 0.251
H 1.958 -0.633 1.508
H 0.464 0.906 -1.175
H -1.277 0.926 -1.438
H 0.850 -2.789 -1.710
H 1.744 -1.321 -1.307
H 0.654 -2.048 -0.121
H -2.514 -1.213 -1.961
H -1.864 -2.055 -0.558
H -1.602 -2.714 -2.176
H 0.814 -0.148 -3.344
H -0.928 -0.128 -3.638
H -0.026 -1.640 -3.775
H -3.525 0.034 2.062
H -2.030 -0.843 2.506
H -2.083 0.915 2.646

Rotational constants (GHz): 1.174, 0.593, 0.466